# Electron affinities of radicals (computed, isolated molecules, 298.15 K, from a machine-learned potential, ±1.8 kJ/mol)

radical,anion,electron affinity (kJ/mol)
O=CO[CH]C(=O)O,O=CO[CH-]C(=O)O,204.6
[O]C(=O)COC=O,O=COCC(=O)[O-],385.4